**Computed geometry (isolated molecules, Å, at the energy minimum)**

19
C5H10O3S
O 1.0395 -0.5308 -3.3093
H -1.6000 -0.9607 0.0635
H 2.1539 -0.0072 -0.0419
O -0.1952 0.3626 -1.4695
C 2.1745 -0.5703 -0.9711
S 1.2316 0.2965 -2.1761
H 3.1897 -0.6342 -1.3530
C -1.1075 1.0350 0.6014
H -0.1109 -1.0901 2.0831
H -1.2432 1.8421 1.3107
C -1.7422 -0.2841 0.9042
H -2.8182 -0.1396 1.0189
O 1.7482 1.6170 -2.2972
C -1.1791 -0.8999 2.1833
H 0.0810 2.2760 -0.6774
H -1.3192 -0.2312 3.0323
C -0.3757 1.3211 -0.4685
H -1.6729 -1.8427 2.4121
H 1.7458 -1.5596 -0.8455

Structure: CC/C=C\OS(C)(=O)=O

16
C5H10S
H 4.0635 1.3683 0.2174
H 3.2079 -0.1350 -0.1766
H -2.2178 -1.8292 1.1784
C -1.8446 -0.1571 -0.1497
H 0.4684 0.9596 -1.1168
C -2.1092 -1.6379 0.1110
C 0.4394 0.8574 -0.0362
H -1.7303 0.0236 -1.2195
H -0.6146 0.2240 1.6508
H -1.2810 -2.2446 -0.2525
H 3.0287 1.3017 -1.2168
C 3.1485 0.9500 -0.1943
C -0.6243 0.3249 0.5699
S 1.7949 1.5380 0.8410
H -3.0205 -1.9691 -0.3846
H -2.7091 0.4253 0.1784

Structure: CC/C=C/SC

15
C4H10Si
H 0.7758 0.8069 -2.0652
H 0.3907 -1.0920 -0.7208
H -0.4787 1.9476 -2.5427
H -0.9047 0.2835 -2.1524
H -0.3000 -3.2342 1.4977
H 0.2678 -1.4075 2.9594
Si 0.5565 -2.0408 1.6570
C 0.2406 -0.8067 0.3162
H 0.1753 2.3779 -0.1920
H -0.3236 0.7337 1.6131
C -0.2533 1.1136 -1.8808
C -0.1712 0.4414 0.5772
H -1.4813 1.8604 -0.2784
C -0.4546 1.5161 -0.4302
H 1.9609 -2.4998 1.6420

Structure: CC/C=C/[SiH3]